**Conformers of C=C[C@H](CC)C[C@H](C=C)C1CC1 (calculated, isolated molecules, atoms numbered as in the SMILES, hydrogens last, from a machine-learned potential, ±0.1 kcal/mol)**

conformer	shape	relative energy (kcal/mol)
1	C1-C2-C3-C4 -119°; C2-C3-C4-C5 65°; C2-C3-C6-C7 -172°; C3-C6-C7-C8 -179°; C6-C7-C8-C9 117°	0.00
2	C1-C2-C3-C4 -120°; C2-C3-C4-C5 62°; C2-C3-C6-C7 -62°; C3-C6-C7-C8 -66°; C6-C7-C8-C9 -22°	0.74
3	C1-C2-C3-C4 -116°; C2-C3-C4-C5 68°; C2-C3-C6-C7 -144°; C3-C6-C7-C8 -62°; C6-C7-C8-C9 119°	1.21
4	C1-C2-C3-C4 -125°; C2-C3-C4-C5 176°; C2-C3-C6-C7 75°; C3-C6-C7-C8 -65°; C6-C7-C8-C9 129°	1.40
5	C1-C2-C3-C4 -111°; C2-C3-C4-C5 -63°; C2-C3-C6-C7 -67°; C3-C6-C7-C8 -68°; C6-C7-C8-C9 117°	1.58